Electron affinities of radicals (calculated, isolated molecules, 298.15 K, ±0.5 kcal/mol)

radical: anion; electron affinity (kcal/mol)
[CH2]C(=O)CCOCCF: [CH2-]C(=O)CCOCCF; 46.2
CC(=O)[CH]COCCF: CC(=O)[CH-]COCCF; 50.2